**Isomers, computed (isolated molecules, 298.15 K)**

**C8H12O5 (±0.6 kcal/mol)**

isomer,relative enthalpy (kcal/mol)
CC(=O)CCOC(=O)OCC(C)=O,9.7
CC(=O)C[C@H](O)CC(=O)CC(=O)O,0.0
CC(=O)OCOC(=O)[C@H](O)C1CC1,22.9
C=CCCOC(=O)OCOC(C)=O,16.0
COC(=O)[C@H]1CO[C@@H](OC(C)=O)C1,5.5
COC(=O)[C@H]1CCC[C@@H](C(=O)O)O1,3.1
COC(=O)C[C@H](OC(C)=O)C(C)=O,1.0
COC(=O)COC(=O)/C=C/CCO,23.1

**C6H10O (±0.17 kcal/mol)**

isomer,relative enthalpy (kcal/mol)
C=C(C)/C=C\OC,2.9
C=C(C)/C=C/OC,0.0

**C14H28NO2PS (±0.3 kcal/mol)**

isomer,relative enthalpy (kcal/mol)
CC(C)C[P@](C)N1CC[C@]2(O)CCOC[C@H]2C[C@@H]1S,2.2
CC(C)C[P@](C)N1CC[C@]2(O)CCOC[C@@H]2C[C@@H]1S,3.7
CC(C)C[P@](C)N1CC[C@@]2(O)CCOC[C@H]2C[C@@H]1S,0.0
CC(C)C[P@](C)N1CC[C@@]2(O)CCOC[C@H]2C[C@H]1S,0.9

**C11H9N5O3S (±0.9 kcal/mol)**

isomer,relative enthalpy (kcal/mol)
C#Cc1cccc(NC(C)=O)c1S(=O)(=O)c1nnn[nH]1,0.0
C#C[C@]1([N+](=O)[O-])C[C@H](C#N)C[C@@H](C(N)=O)c2snnc21,38.4

**C16H12N4OS (±0.3 kcal/mol)**

isomer,relative enthalpy (kcal/mol)
C(#C[C@H]1C[C@@H]1OCc1cc2cccnc2nn1)c1cncs1,2.5
C(#C[C@H]1C[C@H]1OCc1cc2cccnc2nn1)c1cncs1,0.0

**C6H8N2O2 (±0.2 kcal/mol)**

isomer,relative enthalpy (kcal/mol)
NC(=O)/C=C/C=N/[C@H]1CO1,0.0
NC(=O)/C=C\C=N\[C@H]1CO1,2.0
NC(=O)/C=C\C=N/[C@H]1CO1,6.5
NC(=O)/C=C/C=N\[C@H]1CO1,4.4

**C8H16N2O3 (±0.2 kcal/mol)**

isomer,relative enthalpy (kcal/mol)
C[C@]12NCN[C@](O)(CCO)[C@@H]1[C@H]2O,38.0
C[C@]12NCN[C@](O)(CCO)[C@H]1[C@H]2O,0.0
C[C@]12NCN[C@@](O)(CCO)[C@H]1[C@@H]2O,1.9
C[C@]12NCN[C@](O)(CCO)[C@@H]1[C@@H]2O,38.7

**C12H14O3S (±0.3 kcal/mol)**

isomer,relative enthalpy (kcal/mol)
C=C[C@H](OC(=O)C[S@](C)=O)c1ccccc1,0.1
C=C[C@H](OC(=O)C[S@@](C)=O)c1ccccc1,0.0